Calculated bond strengths (isolated molecules, 298.15 K, some bonds left out, ±2 kJ/mol):

CC(C)(C)c1cccc([Si](C)(C)C)c1Nc1c[nH]cn1

bond: radicals formed | bond dissociation enthalpy (kJ/mol)
- C-C: [CH3] (methyl radical) + C[C](C)c1cccc([Si](C)(C)C)c1Nc1c[nH]cn1 | 314.9
- C-C: C[C](C)C (tert-butyl radical) + C[Si](C)(C)c1ccc[c]c1Nc1c[nH]cn1 | 383.2
- C-Si: CC(C)(C)c1ccc[c]c1Nc1c[nH]cn1 + C[Si](C)C | 421.3
- C-Si: C[Si](C)c1cccc(C(C)(C)C)c1Nc1c[nH]cn1 + [CH3] (methyl radical) | 380.4
- C-N: CC(C)(C)c1[c]c([Si](C)(C)C)ccc1 + [NH]c1c[nH]cn1 | 326.2
- C-N: CC(C)(C)c1cccc([Si](C)(C)C)c1[NH] + [c]1c[nH]cn1 | 383.1
- C-H: [CH2]C(C)(C)c1cccc([Si](C)(C)C)c1Nc1c[nH]cn1 + [H] (hydrogen atom) | 420.5
- C-H: CC(C)(C)c1[c]ccc([Si](C)(C)C)c1Nc1c[nH]cn1 + [H] (hydrogen atom) | 459.8
- C-H: CC(C)(C)c1c[c]cc([Si](C)(C)C)c1Nc1c[nH]cn1 + [H] (hydrogen atom) | 468.6
- C-H: CC(C)(C)c1cc[c]c([Si](C)(C)C)c1Nc1c[nH]cn1 + [H] (hydrogen atom) | 460.6
- C-H: [CH2][Si](C)(C)c1cccc(C(C)(C)C)c1Nc1c[nH]cn1 + [H] (hydrogen atom) | 423.2
- N-H: CC(C)(C)c1cccc([Si](C)(C)C)c1[N]c1c[nH]cn1 + [H] (hydrogen atom) | 348.7
- C-H: CC(C)(C)c1cccc([Si](C)(C)C)c1Nc1[c][nH]cn1 + [H] (hydrogen atom) | 474.1
- N-H: CC(C)(C)c1cccc([Si](C)(C)C)c1NC1=C[N]C=N1 + [H] (hydrogen atom) | 341.0
- C-H: CC(C)(C)c1cccc([Si](C)(C)C)c1Nc1c[nH][c]n1 + [H] (hydrogen atom) | 490.8

CC(C)(C)c1cccc2nnc(C=NO)nc12

- C-C: C[C](C)C (tert-butyl radical) + ON=Cc1nnc2ccc[c]c2n1 | 421.6
- C-C: CC(C)(C)c1cccc2nn[c]nc12 + [CH]=NO | 453.8
- N-O: CC(C)(C)c1cccc2nnc(C=[N])nc12 + [OH] (hydroxyl radical) | 264.6
- C-H: [CH2]C(C)(C)c1cccc2nnc(C=NO)nc12 + [H] (hydrogen atom) | 427.3
- C-H: CC(C)(C)c1[c]ccc2nnc(C=NO)nc12 + [H] (hydrogen atom) | 464.9
- C-H: CC(C)(C)c1c[c]cc2nnc(C=NO)nc12 + [H] (hydrogen atom) | 472.1
- C-H: CC(C)(C)c1cc[c]c2nnc(C=NO)nc12 + [H] (hydrogen atom) | 483.0
- O-H: CC(C)(C)c1cccc2nnc(C=N[O])nc12 + [H] (hydrogen atom) | 338.5

CC(C)(C)c1ccnc(C(O)(F)N2CCCCC2)c1Cl

- C-C: [CH3] (methyl radical) + C[C](C)c1ccnc(C(O)(F)N2CCCCC2)c1Cl | 320.0
- C-C: C[C](C)C (tert-butyl radical) + OC(F)(c1ncc[c]c1Cl)N1CCCCC1 | 406.3
- C-C: CC(C)(C)c1ccn[c]c1Cl + O[C](F)N1CCCCC1 | 406.5
- C-O: CC(C)(C)c1ccnc([C](F)N2CCCCC2)c1Cl + [OH] (hydroxyl radical) | 398.9
- C-F: CC(C)(C)c1ccnc([C](O)N2CCCCC2)c1Cl + [F] (fluorine atom) | 429.7
- C-N: CC(C)(C)c1ccnc([C](O)F)c1Cl + C1CC[N]CC1 | 319.3
- C-Cl: CC(C)(C)c1[c]c(C(O)(F)N2CCCCC2)ncc1 + [Cl] (chlorine atom) | 369.1
- C-H: [CH2]C(C)(C)c1ccnc(C(O)(F)N2CCCCC2)c1Cl + [H] (hydrogen atom) | 421.2
- C-H: CC(C)(C)c1[c]cnc(C(O)(F)N2CCCCC2)c1Cl + [H] (hydrogen atom) | 465.7
- C-H: CC(C)(C)c1c[c]nc(C(O)(F)N2CCCCC2)c1Cl + [H] (hydrogen atom) | 457.1
- O-H: CC(C)(C)c1ccnc(C([O])(F)N2CCCCC2)c1Cl + [H] (hydrogen atom) | 439.7
- C-H: CC(C)(C)c1ccnc(C(O)(F)N2[CH]CCCC2)c1Cl + [H] (hydrogen atom) | 391.4
- C-H: CC(C)(C)c1ccnc(C(O)(F)N2C[CH]CCC2)c1Cl + [H] (hydrogen atom) | 420.2
- C-H: CC(C)(C)c1ccnc(C(O)(F)N2CC[CH]CC2)c1Cl + [H] (hydrogen atom) | 415.2

CC(C)(C)c1ccnn1C(C=NO)Nc1ccccc1F

- C-C: [CH3] (methyl radical) + C[C](C)c1ccnn1C(C=NO)Nc1ccccc1F | 324.2
- C-C: C[C](C)C (tert-butyl radical) + ON=CC(Nc1ccccc1F)n1[c]ccn1 | 438.7
- C-N: CC(C)(C)C1=CC=N[N]1 + ON=C[CH]Nc1ccccc1F | 276.9
- C-C: CC(C)(C)c1ccnn1[CH]Nc1ccccc1F + [CH]=NO | 349.6
- N-O: CC(C)(C)c1ccnn1C(C=[N])Nc1ccccc1F + [OH] (hydroxyl radical) | 256.4
- C-N: CC(C)(C)c1ccnn1[CH]C=NO + [NH]c1ccccc1F | 232.5
- C-N: CC(C)(C)c1ccnn1C([NH])C=NO + Fc1[c]cccc1 | 435.9
- C-F: CC(C)(C)c1ccnn1C(C=NO)Nc1[c]cccc1 + [F] (fluorine atom) | 530.0
- C-H: [CH2]C(C)(C)c1ccnn1C(C=NO)Nc1ccccc1F + [H] (hydrogen atom) | 422.7
- C-H: CC(C)(C)c1[c]cnn1C(C=NO)Nc1ccccc1F + [H] (hydrogen atom) | 498.2
- C-H: CC(C)(C)c1c[c]nn1C(C=NO)Nc1ccccc1F + [H] (hydrogen atom) | 489.5
- C-H: CC(C)(C)c1ccnn1[C](C=NO)Nc1ccccc1F + [H] (hydrogen atom) | 325.2
- C-H: CC(C)(C)c1ccnn1C([C]=NO)Nc1ccccc1F + [H] (hydrogen atom) | 448.2
- O-H: CC(C)(C)c1ccnn1C(C=N[O])Nc1ccccc1F + [H] (hydrogen atom) | 348.1
- N-H: CC(C)(C)c1ccnn1C(C=NO)[N]c1ccccc1F + [H] (hydrogen atom) | 385.1
- C-H: CC(C)(C)c1ccnn1C(C=NO)Nc1[c]cccc1F + [H] (hydrogen atom) | 472.1
- C-H: CC(C)(C)c1ccnn1C(C=NO)Nc1c[c]ccc1F + [H] (hydrogen atom) | 472.3
- C-H: CC(C)(C)c1ccnn1C(C=NO)Nc1cc[c]cc1F + [H] (hydrogen atom) | 476.8
- C-H: CC(C)(C)c1ccnn1C(C=NO)Nc1ccc[c]c1F + [H] (hydrogen atom) | 481.3

CC(C)(C)c1ccns1

- C-C: [CH3] (methyl radical) + C[C](C)c1ccns1 | 309.2
- C-C: C[C](C)C (tert-butyl radical) + [c]1ccns1 | 438.4
- C-H: [CH2]C(C)(C)c1ccns1 + [H] (hydrogen atom) | 429.5
- C-H: CC(C)(C)c1[c]cns1 + [H] (hydrogen atom) | 484.1
- C-H: CC(C)(C)c1c[c]ns1 + [H] (hydrogen atom) | 461.6

CC(C)(C)c1ccsn1

- C-C: [CH3] (methyl radical) + C[C](C)c1ccsn1 | 319.9
- C-C: C[C](C)C (tert-butyl radical) + [c]1ccsn1 | 418.0
- C-H: [CH2]C(C)(C)c1ccsn1 + [H] (hydrogen atom) | 428.3
- C-H: CC(C)(C)c1[c]csn1 + [H] (hydrogen atom) | 483.4
- C-H: CC(C)(C)c1c[c]sn1 + [H] (hydrogen atom) | 487.9

CC(C)(C)c1cn[nH]c1

- C-C: [CH3] (methyl radical) + C[C](C)c1cn[nH]c1 | 326.3
- C-C: C[C](C)C (tert-butyl radical) + [c]1cn[nH]c1 | 447.4
- C-H: [CH2]C(C)(C)c1cn[nH]c1 + [H] (hydrogen atom) | 429.6
- C-H: CC(C)(C)c1[c]n[nH]c1 + [H] (hydrogen atom) | 488.1
- N-H: CC(C)(C)C1=C[N]N=C1 + [H] (hydrogen atom) | 444.1
- C-H: CC(C)(C)c1[c][nH]nc1 + [H] (hydrogen atom) | 498.7

CC(C)(C)c1cn[nH]n1

- C-C: [CH3] (methyl radical) + C[C](C)c1cn[nH]n1 | 325.7
- C-C: C[C](C)C (tert-butyl radical) + [c]1cn[nH]n1 | 453.3
- C-H: [CH2]C(C)(C)c1cn[nH]n1 + [H] (hydrogen atom) | 430.8
- C-H: CC(C)(C)c1[c]n[nH]n1 + [H] (hydrogen atom) | 499.6
- N-H: CC(C)(C)C1=N[N]N=C1 + [H] (hydrogen atom) | 452.7